Computed bonds broken and formed (gas phase, 298.15 K, bond dissociation enthalpies in kJ/mol, ±2 kJ/mol)

C=CC(NC=CC(=O)OC)OC + hydrogen peroxide (OO) → C=CC(NC=CC(=O)O)OC + methyl hydroperoxide (COO); broken C-O in C=CC(NC=CC(=O)OC)OC 422, O-O in hydrogen peroxide (OO) 210; formed C-O in C=CC(NC=CC(=O)O)OC 456, O-O in methyl hydroperoxide (COO) 184; ΔH 632 - 640 = -8 kJ/mol